## Conformers, computed (isolated molecules, atoms numbered as in the SMILES, hydrogens last, ±0.4 kJ/mol)

### CC(=O)OCN(C=O)C[Si](C)(C)C

conformer: shape | relative energy (kJ/mol)
1: C1-C2-O4-C5 176°; C2-O4-C5-N6 -84°; O4-C5-N6-C7 105°; C5-N6-C7-O8 -177°; C5-N6-C9-Si10 92° | 0.00
2: C1-C2-O4-C5 179°; C2-O4-C5-N6 -178°; O4-C5-N6-C7 -97°; C5-N6-C7-O8 175°; C5-N6-C9-Si10 -89° | 5.63
3: C1-C2-O4-C5 179°; C2-O4-C5-N6 177°; O4-C5-N6-C7 95°; C5-N6-C7-O8 -174°; C5-N6-C9-Si10 87° | 5.74
4: C1-C2-O4-C5 179°; C2-O4-C5-N6 -177°; O4-C5-N6-C7 -96°; C5-N6-C7-O8 175°; C5-N6-C9-Si10 96° | 7.28

### O=C[C@@H]1CC[C@@]2(O)CCNCC[C@@H]12

1: O1-C2-C3-C4 -136°; C5-C6-O7-H20 -177°; hydrogen bond O7-H···N10 2.14 Å | 0.00
2: O1-C2-C3-C4 -130°; C5-C6-O7-H20 -174° | 0.40
3: O1-C2-C3-C4 126°; C5-C6-O7-H20 -165° | 0.99
4: O1-C2-C3-C4 128°; C5-C6-O7-H20 63° | 3.96
5: O1-C2-C3-C4 -7°; C5-C6-O7-H20 -174° | 6.02

### O=C[C@@H]1CC[C@]2(O)CCNCC[C@@H]12

1: O1-C2-C3-C4 115°; C5-C6-O7-H20 -173°; hydrogen bond O7-H···N10 2.02 Å | 0.00
2: O1-C2-C3-C4 121°; C5-C6-O7-H20 179°; hydrogen bond O7-H···N10 2.00 Å | 0.86
3: O1-C2-C3-C4 -136°; C5-C6-O7-H20 -174°; hydrogen bond O7-H···N10 2.07 Å | 4.23
4: O1-C2-C3-C4 -4°; C5-C6-O7-H20 -60° | 19.11

### COC(=O)c1cccc(C(=O)CN(C)C)c1

1: C1-O2-C3-O4 0°; O2-C3-C5-C6 2°; C8-C9-C10-O11 8°; C9-C10-C12-N13 58°; C10-C12-N13-C14 65° | 0.00
2: C1-O2-C3-O4 0°; O2-C3-C5-C6 180°; C8-C9-C10-O11 -2°; C9-C10-C12-N13 -62°; C10-C12-N13-C14 171° | 0.19
3: C1-O2-C3-O4 1°; O2-C3-C5-C6 -179°; C8-C9-C10-O11 179°; C9-C10-C12-N13 64°; C10-C12-N13-C14 -172° | 1.41
4: C1-O2-C3-O4 0°; O2-C3-C5-C6 1°; C8-C9-C10-O11 2°; C9-C10-C12-N13 -179°; C10-C12-N13-C14 -71° | 4.84

### C#CC[C@@H]1CCOC1=O

1: C2-C3-C4-C5 -64° | 0.00
2: C2-C3-C4-C5 52° | 1.81
3: C2-C3-C4-C5 -67° | 4.39
4: C2-C3-C4-C5 53° | 4.75
5: C2-C3-C4-C5 -166° | 11.31

17
C#CC[C@@H]1CCOC1=O conformer 1, 0.00 kJ/mol
C 2.269 -2.195 -1.062
C 1.955 -1.139 -0.573
C 1.535 0.129 0.019
C 0.091 0.072 0.501
C -0.977 -0.124 -0.564
C -2.180 0.547 0.086
O -1.635 1.619 0.878
C -0.331 1.379 1.151
O 0.341 2.122 1.804
H 2.561 -3.120 -1.492
H 2.181 0.387 0.857
H 1.638 0.927 -0.718
H -0.002 -0.702 1.268
H -0.694 0.408 -1.474
H -1.159 -1.165 -0.815
H -2.879 0.986 -0.617
H -2.714 -0.132 0.752

17
C#CC[C@@H]1CCOC1=O conformer 2, 1.81 kJ/mol
C -1.181 0.253 -2.686
C -0.804 0.862 -1.717
C -0.335 1.559 -0.522
C 0.139 0.598 0.566
C 1.158 -0.460 0.167
C 0.847 -1.580 1.153
O -0.562 -1.477 1.423
C -1.006 -0.235 1.122
O -2.137 0.110 1.299
H -1.530 -0.269 -3.542
H 0.477 2.234 -0.791
H -1.148 2.162 -0.118
H 0.517 1.188 1.405
H 0.961 -0.791 -0.852
H 2.189 -0.122 0.236
H 1.384 -1.458 2.095
H 1.031 -2.575 0.761

17
C#CC[C@@H]1CCOC1=O conformer 3, 4.39 kJ/mol
C -0.863 0.417 3.109
C -0.300 -0.130 2.195
C 0.378 -0.750 1.061
C 0.703 0.277 -0.035
C -0.527 0.861 -0.718
C -0.746 -0.110 -1.874
O 0.559 -0.614 -2.209
C 1.412 -0.443 -1.170
O 2.539 -0.845 -1.189
H -1.351 0.886 3.928
H 1.305 -1.218 1.391
H -0.253 -1.545 0.655
H 1.367 1.032 0.377
H -1.389 0.930 -0.058
H -0.306 1.854 -1.104
H -1.155 0.354 -2.766
H -1.374 -0.955 -1.592

17
C#CC[C@@H]1CCOC1=O conformer 4, 4.75 kJ/mol
C -1.399 0.477 -2.237
C -0.458 0.842 -1.579
C 0.669 1.267 -0.750
C 0.801 0.452 0.543
C 0.840 -1.063 0.361
C -0.579 -1.503 0.727
O -1.119 -0.466 1.564
C -0.417 0.679 1.427
O -0.744 1.706 1.947
H -2.232 0.173 -2.820
H 1.593 1.176 -1.323
H 0.546 2.318 -0.487
H 1.668 0.827 1.083
H 1.100 -1.360 -0.652
H 1.560 -1.507 1.046
H -0.611 -2.426 1.298
H -1.217 -1.591 -0.149

### N#C/C=C/c1cccc(C(N)=O)c1

1: C3-C4-C5-C6 174°; C8-C9-C10-N11 17°; C9-C10-N11-H19 173° | 0.00
2: C3-C4-C5-C6 7°; C8-C9-C10-N11 -20°; C9-C10-N11-H19 -21° | 0.87
3: C3-C4-C5-C6 8°; C8-C9-C10-N11 -161°; C9-C10-N11-H19 22° | 1.40
4: C3-C4-C5-C6 168°; C8-C9-C10-N11 158°; C9-C10-N11-H19 -23° | 1.53